**Geometry (calculated, gas phase, Å, at the energy minimum)**

[SiH3]/C=C/C=C/Cc1ccccc1, C11H14Si

Rotational constants (GHz): 1.582, 0.303, 0.280

26
C11H14Si
Si -2.335 2.136 3.852
C -1.604 1.188 2.442
C -0.562 1.646 1.724
C 0.041 0.933 0.610
C 1.080 1.417 -0.083
C 1.758 0.740 -1.242
C 1.178 -0.598 -1.603
C 0.138 -0.696 -2.526
C -0.424 -1.929 -2.836
C 0.049 -3.084 -2.223
C 1.085 -2.998 -1.299
C 1.643 -1.762 -0.993
H -3.762 2.435 3.614
H -1.592 3.403 3.997
H -2.247 1.374 5.114
H -2.015 0.221 2.162
H -0.122 2.609 1.971
H -0.385 -0.030 0.350
H 1.486 2.383 0.200
H 2.819 0.630 -1.005
H 1.712 1.406 -2.107
H -0.234 0.202 -3.003
H -1.228 -1.988 -3.556
H -0.384 -4.045 -2.466
H 1.460 -3.892 -0.822
H 2.447 -1.698 -0.271

[SiH3]/C=C/C=C\Cc1ccccc1, C11H14Si

Rotational constants (GHz): 1.891, 0.292, 0.269

26
C11H14Si
Si 3.808 -1.778 2.347
C 2.041 -2.199 1.998
C 1.359 -1.680 0.959
C -0.034 -1.988 0.679
C -0.769 -1.497 -0.333
C -0.323 -0.522 -1.382
C -1.050 0.795 -1.247
C -0.867 1.578 -0.106
C -1.537 2.785 0.041
C -2.410 3.224 -0.951
C -2.601 2.452 -2.089
C -1.922 1.245 -2.235
H 4.644 -2.994 2.398
H 3.942 -1.089 3.647
H 4.302 -0.891 1.275
H 1.508 -2.889 2.648
H 1.865 -0.988 0.294
H -0.510 -2.675 1.369
H -1.807 -1.802 -0.398
H -0.530 -0.940 -2.369
H 0.752 -0.356 -1.326
H -0.199 1.232 0.673
H -1.381 3.382 0.929
H -2.935 4.161 -0.835
H -3.276 2.786 -2.864
H -2.070 0.648 -3.126